## Geometry, calculated (gas phase, Å, at the energy minimum)

### CN(C)c1ccc2nc(O)[nH]c2c1, C9H11N3O

Rotational constants (GHz): 2.397, 0.438, 0.373

24
CN(C)c1ccc2nc(O)[nH]c2c1
C -3.03 -1.16 -0.13
N -1.62 -1.48 -0.12
C -1.26 -2.58 0.76
C -0.71 -0.42 -0.20
C -1.12 0.82 -0.74
C -0.24 1.89 -0.90
C 1.08 1.73 -0.49
N 2.15 2.62 -0.52
C 3.12 1.94 0.00
O 4.38 2.36 0.19
N 2.81 0.67 0.38
C 1.47 0.50 0.07
C 0.61 -0.57 0.24
H -3.31 -0.46 0.67
H -3.31 -0.71 -1.09
H -3.60 -2.07 -0.02
H -2.06 -3.32 0.74
H -1.11 -2.26 1.80
H -0.35 -3.07 0.41
H -2.14 0.96 -1.06
H -0.58 2.82 -1.32
H 4.41 3.27 -0.14
H 3.44 0.01 0.79
H 0.96 -1.49 0.68

### CN(C)c1ccc2nc[nH]c2c1, C9H11N3

Rotational constants (GHz): 2.563, 0.590, 0.493

23
CN(C)c1ccc2nc[nH]c2c1
C 0.36 1.76 2.40
N 0.17 0.42 1.90
C 1.16 -0.49 2.46
C -0.04 0.28 0.51
C 0.03 1.39 -0.36
C -0.21 1.28 -1.72
C -0.52 0.03 -2.24
N -0.81 -0.36 -3.54
C -1.04 -1.64 -3.46
N -0.93 -2.13 -2.18
C -0.59 -1.07 -1.37
C -0.37 -0.97 -0.01
H -0.47 2.39 2.10
H 0.38 1.72 3.48
H 1.30 2.22 2.05
H 1.10 -0.46 3.55
H 0.98 -1.51 2.14
H 2.19 -0.21 2.17
H 0.29 2.36 0.04
H -0.16 2.15 -2.37
H -1.29 -2.28 -4.28
H -1.07 -3.08 -1.90
H -0.47 -1.83 0.65

### CN(C)c1nc2ccc(C(=O)O)cc2[nH]1, C10H11N3O2

Rotational constants (GHz): 1.965, 0.283, 0.249

26
CN(C)c1nc2ccc(C(=O)O)cc2[nH]1
C 3.06 0.20 2.11
N 2.22 1.20 1.48
C 2.91 2.39 1.01
C 1.17 0.78 0.72
N 0.56 1.50 -0.19
C -0.48 0.71 -0.63
C -1.46 0.97 -1.59
C -2.39 -0.01 -1.86
C -2.37 -1.25 -1.19
C -3.36 -2.30 -1.46
O -3.39 -3.38 -0.92
O -4.28 -1.94 -2.39
C -1.39 -1.53 -0.23
C -0.47 -0.54 0.03
N 0.61 -0.47 0.89
H 3.60 -0.41 1.39
H 2.46 -0.45 2.76
H 3.78 0.71 2.75
H 3.59 2.17 0.18
H 3.47 2.81 1.83
H 2.17 3.11 0.67
H -1.48 1.92 -2.10
H -3.16 0.16 -2.59
H -4.87 -2.70 -2.47
H -1.39 -2.49 0.27
H 0.91 -1.18 1.53

### CN(C)c1nc2ccc(C(F)(F)F)cc2[nH]1, C10H10F3N3

Rotational constants (GHz): 1.635, 0.234, 0.213

26
CN(C)c1nc2ccc(C(F)(F)F)cc2[nH]1
C 1.62 -0.56 -3.44
N 0.32 -0.31 -2.84
C -0.79 -1.03 -3.42
C 0.33 -0.13 -1.48
N 1.39 0.13 -0.76
C 0.91 0.31 0.52
C 1.60 0.61 1.69
C 0.87 0.74 2.86
C -0.52 0.57 2.88
C -1.26 0.78 4.16
F -1.45 2.08 4.42
F -2.47 0.21 4.14
F -0.60 0.28 5.21
C -1.23 0.27 1.72
C -0.48 0.14 0.56
N -0.83 -0.15 -0.75
H 2.35 0.10 -3.00
H 1.94 -1.60 -3.29
H 1.54 -0.37 -4.51
H -0.68 -1.01 -4.50
H -1.74 -0.54 -3.18
H -0.84 -2.07 -3.10
H 2.68 0.74 1.68
H 1.38 0.98 3.79
H -2.30 0.13 1.74
H -1.76 -0.30 -1.09